Enthalpies of homolysis (computed, isolated molecules, 298.15 K, machine-learned potential, ±0.5 kcal/mol)

COC(=O)COC(=O)O

{"bond": "C-O", "radicals_formed": "[CH2]C(=O)OC + [O]C(=O)O", "enthalpy_of_homolysis_kcal_per_mol": 83.3}
{"bond": "C-O", "radicals_formed": "[CH3] + [O]C(=O)COC(=O)O", "enthalpy_of_homolysis_kcal_per_mol": 90.2}
{"bond": "C-C", "radicals_formed": "CO[C]=O + [CH2]OC(=O)O", "enthalpy_of_homolysis_kcal_per_mol": 91.1}
{"bond": "C-H", "radicals_formed": "COC(=O)[CH]OC(=O)O + [H]", "enthalpy_of_homolysis_kcal_per_mol": 94.2}
{"bond": "C-H", "radicals_formed": "[CH2]OC(=O)COC(=O)O + [H]", "enthalpy_of_homolysis_kcal_per_mol": 100.0}
{"bond": "C-O", "radicals_formed": "C[O] + O=[C]COC(=O)O", "enthalpy_of_homolysis_kcal_per_mol": 100.7}
{"bond": "C-O", "radicals_formed": "COC(=O)C[O] + O=[C]O", "enthalpy_of_homolysis_kcal_per_mol": 103.0}
{"bond": "O-H", "radicals_formed": "COC(=O)COC([O])=O + [H]", "enthalpy_of_homolysis_kcal_per_mol": 111.1}
{"bond": "C-O", "radicals_formed": "COC(=O)CO[C]=O + [OH]", "enthalpy_of_homolysis_kcal_per_mol": 112.9}

C#CCC=CCOC

{"bond": "C-O", "radicals_formed": "C#CCC=C[CH2] + C[O]", "enthalpy_of_homolysis_kcal_per_mol": 70.9}
{"bond": "C-H", "radicals_formed": "C#C[CH]C=CCOC + [H]", "enthalpy_of_homolysis_kcal_per_mol": 78.7}
{"bond": "C-H", "radicals_formed": "C#CCC=C[CH]OC + [H]", "enthalpy_of_homolysis_kcal_per_mol": 81.1}
{"bond": "C-O", "radicals_formed": "C#CCC=CC[O] + [CH3]", "enthalpy_of_homolysis_kcal_per_mol": 83.5}
{"bond": "C-C", "radicals_formed": "C#C[CH2] + [CH]=CCOC", "enthalpy_of_homolysis_kcal_per_mol": 90.1}
{"bond": "C-H", "radicals_formed": "C#CCC=CCO[CH2] + [H]", "enthalpy_of_homolysis_kcal_per_mol": 96.4}
{"bond": "C-C", "radicals_formed": "[CH]=CCC#C + [CH2]OC", "enthalpy_of_homolysis_kcal_per_mol": 98.3}
{"bond": "C-H", "radicals_formed": "C#CC[C]=CCOC + [H]", "enthalpy_of_homolysis_kcal_per_mol": 110.1}
{"bond": "C-C", "radicals_formed": "[C]#C + [CH2]C=CCOC", "enthalpy_of_homolysis_kcal_per_mol": 110.5}
{"bond": "C-H", "radicals_formed": "C#CCC=[C]COC + [H]", "enthalpy_of_homolysis_kcal_per_mol": 110.5}
{"bond": "C-H", "radicals_formed": "[C]#CCC=CCOC + [H]", "enthalpy_of_homolysis_kcal_per_mol": 133.3}

CN=NC[N+](=O)[O-]

{"bond": "C-N", "radicals_formed": "[CH2]N=NC + O=[N+][O-]", "enthalpy_of_homolysis_kcal_per_mol": 45.2}
{"bond": "C-N", "radicals_formed": "CN=[N] + [CH2][N+](=O)[O-]", "enthalpy_of_homolysis_kcal_per_mol": 50.2}
{"bond": "C-N", "radicals_formed": "[CH3] + [N]=NC[N+](=O)[O-]", "enthalpy_of_homolysis_kcal_per_mol": 57.4}
{"bond": "C-H", "radicals_formed": "CN=N[CH][N+](=O)[O-] + [H]", "enthalpy_of_homolysis_kcal_per_mol": 88.4}
{"bond": "C-H", "radicals_formed": "[CH2]N=NC[N+](=O)[O-] + [H]", "enthalpy_of_homolysis_kcal_per_mol": 88.6}

Sc1nc(C2CC2)co1

{"bond": "S-H", "radicals_formed": "[S]c1nc(C2CC2)co1 + [H]", "enthalpy_of_homolysis_kcal_per_mol": 75.8}
{"bond": "C-S", "radicals_formed": "[SH] + [c]1nc(C2CC2)co1", "enthalpy_of_homolysis_kcal_per_mol": 90.8}
{"bond": "C-H", "radicals_formed": "Sc1nc([C]2CC2)co1 + [H]", "enthalpy_of_homolysis_kcal_per_mol": 98.0}
{"bond": "C-H", "radicals_formed": "Sc1nc(C2[CH]C2)co1 + [H]", "enthalpy_of_homolysis_kcal_per_mol": 107.6}
{"bond": "C-C", "radicals_formed": "Sc1n[c]co1 + [CH]1CC1", "enthalpy_of_homolysis_kcal_per_mol": 118.8}
{"bond": "C-H", "radicals_formed": "Sc1nc(C2CC2)[c]o1 + [H]", "enthalpy_of_homolysis_kcal_per_mol": 120.5}

ONc1nccs1

{"bond": "N-O", "radicals_formed": "[OH] + [NH]c1nccs1", "enthalpy_of_homolysis_kcal_per_mol": 45.9}
{"bond": "O-H", "radicals_formed": "[O]Nc1nccs1 + [H]", "enthalpy_of_homolysis_kcal_per_mol": 73.0}
{"bond": "N-H", "radicals_formed": "O[N]c1nccs1 + [H]", "enthalpy_of_homolysis_kcal_per_mol": 74.6}
{"bond": "C-N", "radicals_formed": "[NH]O + [c]1nccs1", "enthalpy_of_homolysis_kcal_per_mol": 85.1}
{"bond": "C-H", "radicals_formed": "ONc1n[c]cs1 + [H]", "enthalpy_of_homolysis_kcal_per_mol": 114.5}
{"bond": "C-H", "radicals_formed": "ONc1nc[c]s1 + [H]", "enthalpy_of_homolysis_kcal_per_mol": 118.8}

CC(CCS(C)(=O)=O)OS(=O)(=O)O

{"bond": "C-S", "radicals_formed": "CC(CC[S](=O)=O)OS(=O)(=O)O + [CH3]", "enthalpy_of_homolysis_kcal_per_mol": 74.3}
{"bond": "C-S", "radicals_formed": "[CH2]CC(C)OS(=O)(=O)O + C[S](=O)=O", "enthalpy_of_homolysis_kcal_per_mol": 78.2}
{"bond": "O-S", "radicals_formed": "CC([O])CCS(C)(=O)=O + O=[S](=O)O", "enthalpy_of_homolysis_kcal_per_mol": 91.1}
{"bond": "C-C", "radicals_formed": "[CH3] + CS(=O)(=O)CC[CH]OS(=O)(=O)O", "enthalpy_of_homolysis_kcal_per_mol": 91.8}
{"bond": "C-C", "radicals_formed": "C[CH]OS(=O)(=O)O + [CH2]CS(C)(=O)=O", "enthalpy_of_homolysis_kcal_per_mol": 96.1}
{"bond": "C-H", "radicals_formed": "C[C](CCS(C)(=O)=O)OS(=O)(=O)O + [H]", "enthalpy_of_homolysis_kcal_per_mol": 97.5}
{"bond": "O-S", "radicals_formed": "CC(CCS(C)(=O)=O)O[S](=O)=O + [OH]", "enthalpy_of_homolysis_kcal_per_mol": 97.9}
{"bond": "C-O", "radicals_formed": "C[CH]CCS(C)(=O)=O + [O]S(=O)(=O)O", "enthalpy_of_homolysis_kcal_per_mol": 98.7}
{"bond": "C-H", "radicals_formed": "CC(C[CH]S(C)(=O)=O)OS(=O)(=O)O + [H]", "enthalpy_of_homolysis_kcal_per_mol": 99.0}
{"bond": "C-H", "radicals_formed": "CC([CH]CS(C)(=O)=O)OS(=O)(=O)O + [H]", "enthalpy_of_homolysis_kcal_per_mol": 99.7}
{"bond": "C-C", "radicals_formed": "[CH2]C(C)OS(=O)(=O)O + [CH2]S(C)(=O)=O", "enthalpy_of_homolysis_kcal_per_mol": 99.9}
{"bond": "C-H", "radicals_formed": "[CH2]C(CCS(C)(=O)=O)OS(=O)(=O)O + [H]", "enthalpy_of_homolysis_kcal_per_mol": 103.7}
{"bond": "C-H", "radicals_formed": "[CH2]S(=O)(=O)CCC(C)OS(=O)(=O)O + [H]", "enthalpy_of_homolysis_kcal_per_mol": 105.3}
{"bond": "O-H", "radicals_formed": "CC(CCS(C)(=O)=O)OS([O])(=O)=O + [H]", "enthalpy_of_homolysis_kcal_per_mol": 115.0}

CN(C)c1ccccc1S(C)(=O)=O

{"bond": "C-N", "radicals_formed": "[CH3] + C[N]c1ccccc1S(C)(=O)=O", "enthalpy_of_homolysis_kcal_per_mol": 70.2}
{"bond": "C-S", "radicals_formed": "CN(C)c1ccccc1[S](=O)=O + [CH3]", "enthalpy_of_homolysis_kcal_per_mol": 72.4}
{"bond": "C-S", "radicals_formed": "CN(C)c1[c]cccc1 + C[S](=O)=O", "enthalpy_of_homolysis_kcal_per_mol": 79.9}
{"bond": "C-H", "radicals_formed": "[CH2]N(C)c1ccccc1S(C)(=O)=O + [H]", "enthalpy_of_homolysis_kcal_per_mol": 91.9}
{"bond": "C-N", "radicals_formed": "C[N]C + CS(=O)(=O)c1[c]cccc1", "enthalpy_of_homolysis_kcal_per_mol": 94.4}
{"bond": "C-H", "radicals_formed": "[CH2]S(=O)(=O)c1ccccc1N(C)C + [H]", "enthalpy_of_homolysis_kcal_per_mol": 104.2}
{"bond": "C-H", "radicals_formed": "CN(C)c1[c]cccc1S(C)(=O)=O + [H]", "enthalpy_of_homolysis_kcal_per_mol": 112.3}
{"bond": "C-H", "radicals_formed": "CN(C)c1c[c]ccc1S(C)(=O)=O + [H]", "enthalpy_of_homolysis_kcal_per_mol": 112.4}
{"bond": "C-H", "radicals_formed": "CN(C)c1cc[c]cc1S(C)(=O)=O + [H]", "enthalpy_of_homolysis_kcal_per_mol": 113.6}
{"bond": "C-H", "radicals_formed": "CN(C)c1ccc[c]c1S(C)(=O)=O + [H]", "enthalpy_of_homolysis_kcal_per_mol": 114.7}

CC1CCC(N)C(S)O1

{"bond": "C-S", "radicals_formed": "CC1CCC(N)[CH]O1 + [SH]", "enthalpy_of_homolysis_kcal_per_mol": 73.4}
{"bond": "C-N", "radicals_formed": "CC1CC[CH]C(S)O1 + [NH2]", "enthalpy_of_homolysis_kcal_per_mol": 86.5}
{"bond": "S-H", "radicals_formed": "CC1CCC(N)C([S])O1 + [H]", "enthalpy_of_homolysis_kcal_per_mol": 87.3}
{"bond": "C-C", "radicals_formed": "[CH3] + NC1CC[CH]OC1S", "enthalpy_of_homolysis_kcal_per_mol": 89.6}
{"bond": "C-H", "radicals_formed": "CC1CC[C](N)C(S)O1 + [H]", "enthalpy_of_homolysis_kcal_per_mol": 91.8}
{"bond": "C-H", "radicals_formed": "CC1CCC(N)[C](S)O1 + [H]", "enthalpy_of_homolysis_kcal_per_mol": 93.0}
{"bond": "C-H", "radicals_formed": "C[C]1CCC(N)C(S)O1 + [H]", "enthalpy_of_homolysis_kcal_per_mol": 95.7}
{"bond": "C-H", "radicals_formed": "CC1C[CH]C(N)C(S)O1 + [H]", "enthalpy_of_homolysis_kcal_per_mol": 99.6}
{"bond": "C-H", "radicals_formed": "CC1[CH]CC(N)C(S)O1 + [H]", "enthalpy_of_homolysis_kcal_per_mol": 100.8}
{"bond": "N-H", "radicals_formed": "CC1CCC([NH])C(S)O1 + [H]", "enthalpy_of_homolysis_kcal_per_mol": 101.8}
{"bond": "C-H", "radicals_formed": "[CH2]C1CCC(N)C(S)O1 + [H]", "enthalpy_of_homolysis_kcal_per_mol": 103.5}